# Calculated tautomeric equilibria (gas phase, 298.15 K, machine-learned potential, ±0.4 kcal/mol)

tautomer A	tautomer B	ΔH (A to B) (kcal/mol)	ΔG (A to B) (kcal/mol)
C#CC(=N)C(O)OC=C(O)OC	C#CC(N)C(=O)OCC(=O)OC	-39.6	-40.6
C#CC(N)=C(O)OCC(=O)OC	C#CC(N)C(=O)OCC(=O)OC	-15.9	-16.2
C#CC(N)C(=O)OC=C(O)OC	C#CC(N)C(=O)OCC(=O)OC	-27.0	-26.2
C#CC(N)=C(O)OC=C(O)OC	C#CC(N)C(=O)OCC(=O)OC	-45.6	-45.4
Oc1cc(F)n[nH]1	Oc1cc(F)[nH]n1	-0.3	-0.1
O=C1CC(F)=NN1	Oc1cc(F)[nH]n1	2.7	3.4
OC1=NN=C(F)C1	Oc1cc(F)[nH]n1	-10.6	-10.7
O=c1cc(F)[nH][nH]1	Oc1cc(F)[nH]n1	-4.2	-4.5